Calculated conformers of NCO/C=C/O (gas phase, atoms numbered as in the SMILES, hydrogens last, from a machine-learned potential, ±0.004 eV)

conformer: shape | ΔE (eV)
1: H7-N1-C2-O3 62°; N1-C2-O3-C4 -71°; C2-O3-C4-C5 124°; C4-C5-O6-H13 -2° | 0.000
2: H7-N1-C2-O3 -60°; N1-C2-O3-C4 180°; C2-O3-C4-C5 0°; C4-C5-O6-H13 0° | 0.002
3: H7-N1-C2-O3 61°; N1-C2-O3-C4 173°; C2-O3-C4-C5 129°; C4-C5-O6-H13 0° | 0.028
4: H7-N1-C2-O3 -57°; N1-C2-O3-C4 -71°; C2-O3-C4-C5 132°; C4-C5-O6-H13 -166° | 0.028
5: H7-N1-C2-O3 61°; N1-C2-O3-C4 -74°; C2-O3-C4-C5 -4°; C4-C5-O6-H13 2° | 0.031